## Calculated bonds broken and formed (isolated molecules, 298.15 K, bond dissociation enthalpies in kJ/mol, ±2 kJ/mol)

C#CCC(C)(C)C=C + N (ammonia) → C#CCN (aminomethylacetylene) + C=CC(C)C: ΔH 53.6 kJ/mol
  broken: C-C in C#CCC(C)(C)C=C 260.7, N-H in N (ammonia) 448.6
  formed: C-N in C#CCN (aminomethylacetylene) 308.8, C-H in C=CC(C)C 346.9

O=[N+]([O-])c1cocc1F + C (methane) → Cc1cocc1F + O=[NH+][O-]: ΔH -16.2 kJ/mol
  broken: C-N in O=[N+]([O-])c1cocc1F 310.7, C-H in C (methane) 438.0
  formed: C-C in Cc1cocc1F 470.4, N-H in O=[NH+][O-] 294.5

CC(O)C(O)C#N + N (ammonia) → CN (methylamine) + N#CC(O)CO: ΔH 65.9 kJ/mol
  broken: C-C in CC(O)C(O)C#N 374.0, N-H in N (ammonia) 448.6
  formed: C-N in CN (methylamine) 352.4, C-H in N#CC(O)CO 404.3